## Conformers (computed, isolated molecules, atoms numbered as in the SMILES, hydrogens last, from a machine-learned potential, ±0.4 kJ/mol)

### CC/C=C/C=C/c1ccncc1

conformer,shape,relative energy (kJ/mol)
1,C1-C2-C3-C4 119°; C3-C4-C5-C6 -180°; C5-C6-C7-C8 -178°,0.0
2,C1-C2-C3-C4 -1°; C3-C4-C5-C6 -180°; C5-C6-C7-C8 -175°,0.4
3,C1-C2-C3-C4 -120°; C3-C4-C5-C6 32°; C5-C6-C7-C8 9°,13.5
4,C1-C2-C3-C4 119°; C3-C4-C5-C6 32°; C5-C6-C7-C8 11°,13.5

### CN(C)/C=C/C=C/C#N

conformer,shape,relative energy (kJ/mol)
1,C1-N2-C4-C5 -156°; C4-C5-C6-C7 180°,0.0
2,C1-N2-C4-C5 -151°; C4-C5-C6-C7 25°,13.2

### CN(C)/C=C\C=C\C#N

conformer,shape,relative energy (kJ/mol)
1,C1-N2-C4-C5 -3°; C4-C5-C6-C7 -179°,0.0
2,C1-N2-C4-C5 51°; C4-C5-C6-C7 15°,15.5
3,C1-N2-C4-C5 177°; C4-C5-C6-C7 -28°,15.7

### CN(C)/C=C/C=C/C(C)(C)C

conformer,shape,relative energy (kJ/mol)
1,C1-N2-C4-C5 147°; C4-C5-C6-C7 180°; C6-C7-C8-C9 -121°,0.0
2,C1-N2-C4-C5 -149°; C4-C5-C6-C7 -36°; C6-C7-C8-C9 123°,14.2
3,C1-N2-C4-C5 -147°; C4-C5-C6-C7 -14°; C6-C7-C8-C9 2°,15.6

### CN(C)/C=C\C=C\C(C)(C)C

conformer,shape,relative energy (kJ/mol)
1,C1-N2-C4-C5 148°; C4-C5-C6-C7 177°; C6-C7-C8-C9 122°,0.0
2,C1-N2-C4-C5 55°; C4-C5-C6-C7 22°; C6-C7-C8-C9 1°,10.3
3,C1-N2-C4-C5 5°; C4-C5-C6-C7 51°; C6-C7-C8-C9 1°,13.1

### CN(C)/C=C/C=C\CC(=O)O

conformer,shape,relative energy (kJ/mol)
1,C1-N2-C4-C5 150°; C4-C5-C6-C7 179°; C6-C7-C8-C9 77°; C7-C8-C9-O10 -101°; C8-C9-O11-H24 -177°,0.0
2,C1-N2-C4-C5 150°; C4-C5-C6-C7 -178°; C6-C7-C8-C9 -80°; C7-C8-C9-O10 103°; C8-C9-O11-H24 177°,0.3
3,C1-N2-C4-C5 -9°; C4-C5-C6-C7 178°; C6-C7-C8-C9 -171°; C7-C8-C9-O10 -4°; C8-C9-O11-H24 179°,1.8
4,C1-N2-C4-C5 -9°; C4-C5-C6-C7 -179°; C6-C7-C8-C9 175°; C7-C8-C9-O10 -1°; C8-C9-O11-H24 180°,1.8